**Bond dissociation enthalpy by substituent (computed, isolated molecules, 298.15 K, ±2 kJ/mol)**

substituent: molecule; product; bond dissociation enthalpy (kJ/mol)
vinyl: C=CN1CCOC(NC(C)=O)C1; C=CN1[CH]C(NC(C)=O)OCC1 + [H]; 383
tert-butyl: CC(=O)NC1CN(C(C)(C)C)CCO1; CC(=O)NC1[CH]N(C(C)(C)C)CCO1 + [H]; 383
phenyl: CC(=O)NC1CN(c2ccccc2)CCO1; CC(=O)NC1[CH]N(c2ccccc2)CCO1 + [H]; 384
dimethylamino: CC(=O)NC1CN(N(C)C)CCO1; CC(=O)NC1[CH]N(N(C)C)CCO1 + [H]; 390
H: CC(=O)NC1CNCCO1; CC(=O)NC1[CH]NCCO1 + [H]; 390
cyclopropyl: CC(=O)NC1CN(C2CC2)CCO1; CC(=O)NC1[CH]N(C2CC2)CCO1 + [H]; 391
methylthio: CSN1CCOC(NC(C)=O)C1; CSN1[CH]C(NC(C)=O)OCC1 + [H]; 392
mercapto: CC(=O)NC1CN(S)CCO1; CC(=O)NC1[CH]N(S)CCO1 + [H]; 393
amino: CC(=O)NC1CN(N)CCO1; CC(=O)NC1[CH]N(N)CCO1 + [H]; 394
acetamido: CC(=O)NC1CN(NC(C)=O)CCO1; CC(=O)NC1[CH]N(NC(C)=O)CCO1 + [H]; 394
carbamoyl: CC(=O)NC1CN(C(N)=O)CCO1; CC(=O)NC1[CH]N(C(N)=O)CCO1 + [H]; 394
benzyl: CC(=O)NC1CN(Cc2ccccc2)CCO1; CC(=O)NC1[CH]N(Cc2ccccc2)CCO1 + [H]; 395
acetyl: CC(=O)NC1CN(C(C)=O)CCO1; CC(=O)NC1[CH]N(C(C)=O)CCO1 + [H]; 396
hydroxymethyl: CC(=O)NC1CN(CO)CCO1; CC(=O)NC1[CH]N(CO)CCO1 + [H]; 397
carboxy: CC(=O)NC1CN(C(=O)O)CCO1; CC(=O)NC1[CH]N(C(=O)O)CCO1 + [H]; 398
methoxy: CON1CCOC(NC(C)=O)C1; CON1[CH]C(NC(C)=O)OCC1 + [H]; 399
acetoxy: CC(=O)NC1CN(OC(C)=O)CCO1; CC(=O)NC1[CH]N(OC(C)=O)CCO1 + [H]; 399
methylsulfonyl: CC(=O)NC1CN(S(C)(=O)=O)CCO1; CC(=O)NC1[CH]N(S(C)(=O)=O)CCO1 + [H]; 401
fluoro: CC(=O)NC1CN(F)CCO1; CC(=O)NC1[CH]N(F)CCO1 + [H]; 405
trifluoromethyl: CC(=O)NC1CN(C(F)(F)F)CCO1; CC(=O)NC1[CH]N(C(F)(F)F)CCO1 + [H]; 408

4-aminophenyl: Nc1ccc(COC(=S)CC(F)F)cc1; Nc1ccc(CO[C]=S)cc1 + [CH2]C(F)F; 376
4-methylphenyl: Cc1ccc(COC(=S)CC(F)F)cc1; Cc1ccc(CO[C]=S)cc1 + [CH2]C(F)F; 377
methyl: CCOC(=S)CC(F)F; CCO[C]=S + [CH2]C(F)F; 378
H: COC(=S)CC(F)F; CO[C]=S + [CH2]C(F)F; 379
4-cyanophenyl: N#Cc1ccc(COC(=S)CC(F)F)cc1; N#Cc1ccc(CO[C]=S)cc1 + [CH2]C(F)F; 380
2-oxopropyl: CC(=O)CCOC(=S)CC(F)F; CC(=O)CCO[C]=S + [CH2]C(F)F; 380

H: CN(C)COC(=O)CN; CN(C)[CH]OC(=O)CN + [H]; 401
ethyl: CCC(N)C(=O)OCN(C)C; CCC(N)C(=O)O[CH]N(C)C + [H]; 401
aminomethyl: CN(C)COC(=O)C(N)CN; CN(C)[CH]OC(=O)C(N)CN + [H]; 401
methyl: CC(N)C(=O)OCN(C)C; CC(N)C(=O)O[CH]N(C)C + [H]; 401
tert-butyl: CN(C)COC(=O)C(N)C(C)(C)C; CN(C)[CH]OC(=O)C(N)C(C)(C)C + [H]; 402
vinyl: C=CC(N)C(=O)OCN(C)C; C=CC(N)C(=O)O[CH]N(C)C + [H]; 402
fluoro: CN(C)COC(=O)C(N)F; CN(C)[CH]OC(=O)C(N)F + [H]; 402
dimethylamino: CN(C)COC(=O)C(N)N(C)C; CN(C)[CH]OC(=O)C(N)N(C)C + [H]; 403
bromo: CN(C)COC(=O)C(N)Br; CN(C)[CH]OC(=O)C(N)Br + [H]; 403
methylthio: CSC(N)C(=O)OCN(C)C; CSC(N)C(=O)O[CH]N(C)C + [H]; 403
hydroxy: CN(C)COC(=O)C(N)O; CN(C)[CH]OC(=O)C(N)O + [H]; 405
methylsulfonyl: CN(C)COC(=O)C(N)S(C)(=O)=O; CN(C)[CH]OC(=O)C(N)S(C)(=O)=O + [H]; 406
phenyl: CN(C)COC(=O)C(N)c1ccccc1; CN(C)[CH]OC(=O)C(N)c1ccccc1 + [H]; 406
methoxycarbonyl: COC(=O)C(N)C(=O)OCN(C)C; COC(=O)C(N)C(=O)O[CH]N(C)C + [H]; 406
mercapto: CN(C)COC(=O)C(N)S; CN(C)[CH]OC(=O)C(N)S + [H]; 407
cyano: CN(C)COC(=O)C(N)C#N; CN(C)[CH]OC(=O)C(N)C#N + [H]; 407
nitro: CN(C)COC(=O)C(N)[N+](=O)[O-]; CN(C)[CH]OC(=O)C(N)[N+](=O)[O-] + [H]; 408
carbamoyl: CN(C)COC(=O)C(N)C(N)=O; CN(C)[CH]OC(=O)C(N)C(N)=O + [H]; 408
chloro: CN(C)COC(=O)C(N)Cl; CN(C)[CH]OC(=O)C(N)Cl + [H]; 409
carboxy: CN(C)COC(=O)C(N)C(=O)O; CN(C)[CH]OC(=O)C(N)C(=O)O + [H]; 416